Computed positions (Å), relaxed positions (Å), forces (eV/Å, ±0.009) and work on the way back, half of force times distance (eV), distorted molecules. Atoms in the order of the SMILES, hydrogens last

## O=C/C=C/Oc1ccccc1

atom x y z x0 y0 z0 Fx Fy Fz work
O1 4.25 -0.29 -0.50 4.20 -0.33 -0.51 -0.66 1.26 1.69 -0.02
C2 3.62 0.42 0.26 3.50 0.42 0.13 -2.64 -0.61 -1.66 0.27
C3 1.82 0.25 0.32 2.04 0.35 0.19 14.38 -11.46 -8.18 1.54
C4 1.28 1.09 0.85 1.40 1.25 0.95 -1.69 16.01 12.26 1.79
O5 0.15 1.43 1.24 0.07 1.36 1.14 -8.50 -0.55 -1.87 0.45
C6 -0.85 0.50 0.43 -0.74 0.47 0.44 2.32 -0.94 7.53 0.18
C7 -1.21 0.68 -0.78 -1.15 0.79 -0.84 -0.57 4.00 -6.89 0.41
C8 -2.02 -0.19 -1.65 -1.98 -0.09 -1.52 3.67 1.75 8.11 0.69
C9 -2.46 -1.18 -0.96 -2.40 -1.27 -0.92 -2.39 -7.42 0.49 0.27
C10 -1.82 -1.50 0.30 -1.97 -1.58 0.37 -3.11 -2.75 1.18 0.38
C11 -1.17 -0.75 1.20 -1.14 -0.71 1.06 2.40 4.44 -2.81 0.32
H12 4.02 1.36 0.78 3.95 1.24 0.73 -0.40 -1.07 -0.18 0.08
H13 1.62 -0.43 -0.38 1.54 -0.41 -0.38 -1.17 -2.68 -2.07 0.02
H14 1.94 1.95 1.59 1.93 2.00 1.51 -0.64 -2.18 -2.13 0.03
H15 -0.97 1.64 -1.39 -0.81 1.72 -1.29 0.10 -1.48 1.64 0.03
H16 -2.17 0.17 -2.49 -2.31 0.16 -2.52 -1.88 2.62 -8.03 0.24
H17 -3.17 -2.09 -1.48 -3.05 -1.95 -1.45 2.03 2.75 1.70 0.34
H18 -2.16 -2.40 0.75 -2.29 -2.50 0.84 -0.28 -1.26 -0.24 0.07
H19 -0.60 -0.92 2.12 -0.79 -0.93 2.06 -0.97 -0.43 -0.53 0.11

Sum of the work: 7.22 eV. Energy above the relaxed shape: 7.79 eV

## C=C(C)/C=C(/O)CC

atom x y z x0 y0 z0 Fx Fy Fz work
C1 2.68 0.48 0.99 2.74 0.44 0.98 4.14 -0.01 0.89 0.12
C2 1.43 0.28 0.71 1.43 0.23 0.77 -3.29 -2.11 2.59 0.13
C3 0.56 -0.56 1.81 0.64 -0.59 1.74 5.06 -3.75 -5.37 0.45
C4 0.82 0.78 -0.49 0.82 0.83 -0.42 1.12 1.46 0.62 0.06
C5 -0.46 0.85 -0.79 -0.44 0.78 -0.89 0.65 0.87 -4.27 0.19
O6 -0.73 1.43 -2.12 -0.76 1.38 -2.08 -5.92 -3.00 4.54 0.25
C7 -1.60 0.16 -0.30 -1.66 0.13 -0.33 -2.36 -2.48 1.90 0.08
C8 -1.91 -1.20 -1.05 -1.98 -1.18 -1.04 -2.19 2.32 2.17 0.11
H9 3.20 0.03 1.89 3.24 0.01 1.84 -0.93 0.69 -1.07 0.00
H10 3.37 1.01 0.30 3.33 1.03 0.30 -0.53 -0.22 0.36 0.01
H11 1.28 -1.08 2.47 1.30 -1.02 2.49 -0.40 0.59 -0.05 0.01
H12 0.07 -1.38 1.20 0.11 -1.41 1.24 0.26 0.91 0.90 0.01
H13 -0.09 0.00 2.25 -0.11 0.01 2.26 -3.70 3.15 2.75 0.07
H14 1.50 1.44 -1.04 1.53 1.37 -1.04 -0.08 -0.43 -0.26 0.01
H15 0.04 1.74 -2.40 0.04 1.74 -2.47 5.79 2.35 -2.20 0.08
H16 -2.47 0.77 -0.44 -2.49 0.83 -0.47 -0.37 0.45 -0.06 0.02
H17 -1.57 -0.09 0.81 -1.56 -0.03 0.74 0.21 0.61 -1.42 0.07
H18 -2.88 -1.59 -0.68 -2.91 -1.61 -0.66 0.39 0.20 0.01 -0.01
H19 -1.20 -1.91 -0.89 -1.18 -1.91 -0.87 2.21 -1.90 0.34 0.03
H20 -2.05 -0.98 -2.05 -2.08 -1.03 -2.11 -0.05 0.31 -2.37 0.06

Sum of the work: 1.75 eV. Energy above the relaxed shape: 1.74 eV